# Bond dissociation enthalpies (computed, isolated molecules, 298.15 K, ±0.5 kcal/mol)

## CC(C)(C)N1CC(O)C1

bond	radicals formed	bond dissociation enthalpy (kcal/mol)
O-H	CC(C)(C)N1CC([O])C1 + hydrogen atom, [H]	104.1
C-H	[CH2]C(C)(C)N1CC(O)C1 + hydrogen atom, [H]	101.8
C-O	CC(C)(C)N1C[CH]C1 + hydroxyl radical, [OH]	98.6
C-H	CC(C)(C)N1C[C](O)C1 + hydrogen atom, [H]	98.6
C-H	CC(C)(C)N1[CH]C(O)C1 + hydrogen atom, [H]	91.2
C-C	methyl radical, [CH3] + C[C](C)N1CC(O)C1	81.0
C-N	tert-butyl radical, C[C](C)C + OC1C[N]C1	79.5

## O=[N+]([O-])CCB(O)O

bond	radicals formed	bond dissociation enthalpy (kcal/mol)
B-O	O=[N+]([O-])CC[B]O + hydroxyl radical, [OH]	149.8
O-H	[O]B(O)CC[N+](=O)[O-] + hydrogen atom, [H]	115.3
C-B	[CH2]C[N+](=O)[O-] + O[B]O	106.4
C-H	O=[N+]([O-])C[CH]B(O)O + hydrogen atom, [H]	97.0
C-H	O=[N+]([O-])[CH]CB(O)O + hydrogen atom, [H]	92.8
C-C	[CH2][N+](=O)[O-] + [CH2]B(O)O	88.0
C-N	O=[N+][O-] + [CH2]CB(O)O	62.5